Tautomers, calculated (isolated molecules, 298.15 K, from a machine-learned potential, ±0.016 eV):

tautomer A,tautomer B,ΔH (A to B) (eV),ΔG (A to B) (eV)
CCN=C(O)NCBr,CCNC(=O)NCBr,-0.745,-0.735
CCNC(O)=NCBr,CCNC(=O)NCBr,-0.578,-0.584
[N-]=[N+]=CC(O)=CN,[N-]=[N+]=CC(=O)CN,-0.468,-0.496
[N-]=[N+]=CC(O)C=N,[N-]=[N+]=CC(=O)CN,-0.663,-0.684
C#CC1=CCC(=O)S1,C#Cc1ccc(O)s1,0.162,0.169
C=C(C)C=C(S)SC,C=C(C)CC(=S)SC,-0.356,-0.340
NC(O)=C1CCSCN1,NC(=O)C1CCSCN1,-1.101,-1.084
N=C(O)C1CCSCN1,NC(=O)C1CCSCN1,-0.599,-0.623
COCC(O)=NCF,COCC(=O)NCF,-0.655,-0.683
COC=C(O)NCF,COCC(=O)NCF,-1.003,-1.019
C=C(O)CC(O)CSC,CSCC(O)CC(C)=O,-0.445,-0.501
CSCC(O)C=C(C)O,CSCC(O)CC(C)=O,-0.426,-0.458
C=C(O)NCC1CCC1,CC(=O)NCC1CCC1,-1.065,-1.100
CC(O)=NCC1CCC1,CC(=O)NCC1CCC1,-0.566,-0.594